Distorted molecules: computed positions (Å) and forces (eV/Å, ±0.009); atoms in the order of the SMILES, hydrogens last

NC(=O)/C=C\[C@H]1C[C@H]1[N+](=O)[O-]

Energy above the relaxed shape: 2.069 eV

atom x y z Fx Fy Fz
N1 -1.276 -0.423 3.429 -0.353 -1.146 0.258
C2 -0.656 0.092 2.339 -1.508 -5.151 0.953
O3 -0.389 1.215 2.302 1.625 5.842 -0.892
C4 -0.412 -0.950 1.354 2.313 2.002 -4.226
C5 0.157 -0.742 0.101 -0.533 0.113 -0.331
C6 0.562 0.597 -0.534 -0.979 -0.549 2.671
C7 1.719 0.635 -1.493 -2.262 3.314 0.702
C8 0.297 0.925 -1.991 0.237 -0.170 0.673
N9 -0.348 -0.147 -2.835 -5.755 16.779 1.476
O10 -1.347 0.245 -3.410 -1.366 0.425 -0.923
O11 0.073 -1.121 -2.840 7.198 -17.066 -0.440
H12 -1.519 0.252 4.112 -0.320 0.087 0.696
H13 -1.545 -1.401 3.495 0.072 0.788 0.125
H14 -0.590 -1.932 1.583 -0.620 -2.194 0.732
H15 0.293 -1.584 -0.639 -0.216 0.618 1.402
H16 0.393 1.417 0.245 0.461 -0.902 -1.602
H17 2.312 1.538 -1.390 0.371 -0.560 -0.294
H18 2.078 -0.272 -1.792 1.242 -1.988 -0.724
H19 -0.130 1.904 -2.178 0.394 -0.245 -0.254

Bond to hydrogen, length, relaxed length, force on H away from its neighbour:
N1–H12 0.991 1.003 0.618
N1–H13 1.016 1.000 -0.769
C4–H14 1.024 1.083 2.376
C5–H15 1.129 1.082 -1.406
C6–H16 1.144 1.078 -1.806
C7–H17 1.085 1.078 -0.291
C7–H18 1.020 1.079 2.417
C8–H19 1.084 1.076 -0.333

CC(C)(C)C/C=C/CC#N

Energy above the relaxed shape: 0.159 eV

atom x y z Fx Fy Fz
C1 -1.246 -1.360 -0.466 0.012 0.046 -0.003
C2 0.224 -1.397 -0.053 -0.110 -0.011 0.098
C3 1.109 -1.299 -1.293 0.006 0.027 0.008
C4 0.512 -2.711 0.666 0.020 -0.037 -0.025
C5 0.530 -0.245 0.923 -1.307 -0.263 1.829
C6 0.304 1.125 0.367 -0.108 -0.019 0.137
C7 -0.618 1.969 0.830 0.035 -0.006 -0.035
C8 -0.880 3.351 0.294 -0.047 0.000 -0.035
C9 -0.019 3.706 -0.833 -0.023 -0.009 0.037
N10 0.670 3.967 -1.723 0.026 0.009 -0.035
H11 -1.483 -0.440 -1.001 0.003 -0.023 0.015
H12 -1.896 -1.420 0.409 0.007 -0.002 -0.004
H13 -1.478 -2.202 -1.118 -0.003 -0.018 -0.014
H14 0.906 -0.393 -1.864 -0.005 0.002 -0.002
H15 0.930 -2.151 -1.950 0.000 -0.009 0.000
H16 2.165 -1.301 -1.020 0.020 0.001 0.001
H17 -0.108 -2.813 1.557 -0.009 0.010 0.010
H18 1.558 -2.767 0.973 -0.003 0.001 0.000
H19 0.306 -3.560 0.013 0.007 0.008 0.004
H20 1.575 -0.336 1.233 -0.031 -0.012 0.089
H21 -0.143 -0.390 1.911 1.453 0.317 -2.107
H22 0.931 1.438 -0.461 0.012 -0.014 0.003
H23 -1.251 1.675 1.659 0.007 0.000 -0.002
H24 -1.918 3.438 -0.036 0.032 -0.004 0.014
H25 -0.742 4.098 1.077 0.008 0.008 0.016

Bond to hydrogen, length, relaxed length, force on H away from its neighbour:
C1–H11 1.090 1.090 -0.027
C1–H12 1.092 1.092 -0.007
C1–H13 1.090 1.090 0.023
C3–H14 1.090 1.090 0.004
C3–H15 1.091 1.091 0.007
C3–H16 1.091 1.091 0.020
C4–H17 1.090 1.090 0.012
C4–H18 1.092 1.092 -0.003
C4–H19 1.091 1.091 -0.010
C5–H20 1.094 1.094 -0.003
C5–H21 1.204 1.095 -2.579
C6–H22 1.085 1.085 0.001
C7–H23 1.084 1.084 -0.006
C8–H24 1.093 1.093 -0.035
C8–H25 1.091 1.091 0.018

CC(=O)N[C@H](C#N)Cc1ccc([N+](=O)[O-])cc1

Energy above the relaxed shape: 0.541 eV

atom x y z Fx Fy Fz
C1 -2.399 2.251 1.619 -0.001 0.015 -0.028
C2 -2.589 0.951 0.883 -0.037 0.018 -0.045
O3 -3.463 0.780 0.052 0.021 0.002 0.032
N4 -1.726 -0.050 1.218 0.016 -0.060 0.017
C5 -1.788 -1.315 0.517 -0.064 0.040 0.095
C6 -1.121 -2.338 1.330 0.016 0.001 0.002
N7 -0.562 -3.142 1.945 0.005 -0.011 0.004
C8 -1.184 -1.258 -0.904 -2.033 0.263 -0.258
C9 0.113 -0.648 -0.940 5.537 -4.586 1.260
C10 1.307 -1.573 -0.663 -1.670 1.927 -0.483
C11 2.601 -1.073 -0.636 -0.773 -0.611 0.042
C12 2.792 0.281 -0.866 -0.258 0.761 -0.156
N13 4.159 0.818 -0.843 -0.044 0.063 -0.023
O14 4.298 2.017 -1.041 0.014 -0.019 0.009
O15 5.071 0.035 -0.628 -0.001 -0.020 0.006
C16 1.740 1.145 -1.121 0.827 -0.336 0.142
C17 0.452 0.626 -1.143 -1.222 2.250 -0.536
H18 -2.328 3.056 0.891 -0.001 -0.021 0.010
H19 -3.280 2.431 2.230 -0.012 0.002 0.009
H20 -1.516 2.255 2.254 0.010 0.003 0.009
H21 -0.929 0.147 1.798 -0.011 -0.002 -0.009
H22 -2.841 -1.582 0.421 0.001 -0.004 -0.010
H23 -1.837 -0.610 -1.487 -0.446 -0.177 0.018
H24 -1.227 -2.260 -1.330 0.212 0.088 -0.012
H25 1.142 -2.626 -0.485 -0.115 0.017 -0.019
H26 3.452 -1.708 -0.446 -0.029 -0.018 -0.003
H27 1.936 2.190 -1.302 -0.032 -0.020 -0.002
H28 -0.384 1.280 -1.352 0.089 0.438 -0.074

Bond to hydrogen, length, relaxed length, force on H away from its neighbour:
C1–H18 1.088 1.088 -0.022
C1–H19 1.087 1.087 0.015
C1–H20 1.088 1.088 0.013
N4–H21 1.005 1.005 -0.014
C5–H22 1.091 1.091 0.001
C8–H23 1.089 1.089 0.152
C8–H24 1.090 1.090 -0.085
C10–H25 1.081 1.081 -0.002
C11–H26 1.079 1.079 -0.013
C16–H27 1.079 1.079 -0.025
C17–H28 1.082 1.082 0.210

Cc1ccc(C[C@H](Br)N=O)cc1

Energy above the relaxed shape: 1.070 eV

atom x y z Fx Fy Fz
C1 -3.556 -0.356 0.109 0.031 0.018 0.039
C2 -2.057 -0.349 0.218 -0.020 -0.012 -0.022
C3 -1.396 0.616 0.975 -0.031 0.015 0.024
C4 -0.009 0.645 1.047 0.033 0.024 0.015
C5 0.757 -0.296 0.364 0.020 0.135 -0.168
C6 2.262 -0.243 0.399 -0.218 -0.308 2.547
C7 2.860 0.647 -0.562 -1.909 -1.715 -8.344
Br8 4.728 0.598 -0.782 0.847 0.187 0.488
N9 2.427 2.018 -0.549 0.010 2.247 2.173
O10 1.910 2.510 -1.518 0.276 -1.135 -0.294
C11 0.100 -1.268 -0.390 0.078 0.020 0.020
C12 -1.287 -1.294 -0.459 -0.020 -0.029 -0.002
H13 -3.882 0.251 -0.736 -0.009 0.006 -0.013
H14 -3.934 -1.365 -0.041 -0.009 -0.014 -0.003
H15 -4.017 0.053 1.007 0.010 -0.009 -0.015
H16 -1.975 1.353 1.518 0.015 -0.005 -0.008
H17 0.483 1.407 1.639 -0.009 -0.007 -0.007
H18 2.687 -1.244 0.327 0.093 0.160 -0.148
H19 2.617 0.205 1.328 -0.308 -0.501 0.751
H20 2.449 0.252 -1.736 1.098 0.906 2.972
H21 0.678 -2.015 -0.919 0.006 0.000 -0.019
H22 -1.779 -2.061 -1.044 0.015 0.017 0.014

Bond to hydrogen, length, relaxed length, force on H away from its neighbour:
C1–H13 1.090 1.090 0.016
C1–H14 1.088 1.088 0.017
C1–H15 1.089 1.089 -0.020
C3–H16 1.083 1.083 -0.015
C4–H17 1.083 1.083 -0.013
C6–H18 1.090 1.090 -0.101
C6–H19 1.091 1.091 0.334
C7–H20 1.305 1.087 -3.294
C11–H21 1.083 1.083 0.012
C12–H22 1.083 1.083 -0.026